Computed bond dissociation enthalpies (isolated molecules, 298.15 K, from a machine-learned potential, ±1.9 kJ/mol)

CC(C)[N+](=O)[O-]

| bond | radicals formed | bond dissociation enthalpy (kJ/mol) |
| --- | --- | --- |
| C-H | [CH2]C(C)[N+](=O)[O-] + [H] | 431.5 |
| C-H | C[C](C)[N+](=O)[O-] + [H] | 389.6 |
| C-C | [CH3] + C[CH][N+](=O)[O-] | 365.0 |
| C-N | C[CH]C + O=[N+][O-] | 261.6 |

CC(C=O)CC(C)(C)C

| bond | radicals formed | bond dissociation enthalpy (kJ/mol) |
| --- | --- | --- |
| C-H | [CH2]C(C=O)CC(C)(C)C + [H] | 423.6 |
| C-H | [CH2]C(C)(C)CC(C)C=O + [H] | 423.2 |
| C-H | CC([CH]C(C)(C)C)C=O + [H] | 410.2 |
| C-H | CC([C]=O)CC(C)(C)C + [H] | 372.2 |
| C-C | C[C](C)CC(C)C=O + [CH3] | 359.9 |
| C-H | C[C](C=O)CC(C)(C)C + [H] | 357.1 |
| C-C | [CH2]C(C)C=O + C[C](C)C | 356.8 |
| C-C | C[CH]CC(C)(C)C + [CH]=O | 338.3 |
| C-C | [CH3] + CC(C)(C)C[CH]C=O | 324.9 |
| C-C | C[CH]C=O + [CH2]C(C)(C)C | 324.1 |